Castle cut from copper chloride, Cu19Cl19, calculated

Root-mean-square spreads of the atoms along three axes (Å): as cut 4.4 × 3.7 × 2.0, relaxed 3.5 × 2.5 × 1.7

Energy released: 26.1 eV, ±2%


Dumbbell cut from diamond, C33H44, heated, 1.5 ps at each temperature

| temperature (K) | bonds left from before heating | pieces | outcome |
| --- | --- | --- | --- |
| 300 | 100% | 1 | holds its shape |
| 700 | 100% | 1 | holds its shape |
| 1100 | 100% | 1 | holds its shape |
| 1600 | 100% | 1 | holds its shape |
| 2200 | 100% | 1 | holds its shape |


Mushroom cut from silicon, H46Si43, heated, 1.5 ps at each temperature

| temperature (K) | bonds left from before heating | pieces | outcome |
| --- | --- | --- | --- |
| 300 | 100% | 1 | holds its shape |
| 700 | 100% | 1 | holds its shape |
| 1100 | 100% | 1 | holds its shape |
| 1600 | 100% | 1 | holds its shape |
| 2200 | 100% | 1 | holds its shape |


Tree cut from gold, Au26

Root-mean-square spreads of the atoms along three axes (Å): as cut 3.0 × 2.8 × 1.9, relaxed 2.9 × 1.9 × 1.8

Energy released: 12.1 eV, error not measured

As cut (Å):
Au (-4.03, -6.10, 6.09); Au (-4.04, -4.09, 8.10); Au (-4.04, -2.01, 6.05); Au (-4.04, -2.03, 10.09); Au (-2.02, -4.03, 6.08); Au (-2.01, -4.04, 10.10); Au (-2.02, -2.01, 4.04); Au (-2.02, -2.03, 8.07); Au (-2.04, 0.02, 2.00); Au (-2.02, 0.00, 6.06); Au (-2.04, 0.02, 10.11); Au (-2.00, 2.04, 4.06); Au (-2.03, 2.01, 8.04); Au (-2.05, 4.02, 6.09); Au (-2.02, 4.03, 10.16); Au (-0.06, 0.00, 0.02); Au (0.01, -0.00, 4.05); Au (-0.01, -0.00, 8.10); Au (0.01, 0.02, 12.14); Au (0.01, 1.99, 2.03); Au (0.02, 2.01, 6.05); Au (0.02, 2.02, 10.11); Au (2.01, 0.01, 6.05); Au (2.03, 0.00, 10.13); Au (4.06, 2.01, 6.08); Au (6.08, 0.02, 6.08)

Relaxed (Å):
Au (-1.85, -6.14, 6.88); Au (-3.16, -4.45, 8.39); Au (-4.53, -2.43, 6.96); Au (-4.26, -2.43, 9.66); Au (-3.29, -4.32, 5.55); Au (-1.57, -2.41, 9.29); Au (-2.75, -1.73, 5.07); Au (-0.98, -3.53, 6.82); Au (-1.34, -0.16, 3.42); Au (-2.29, 0.85, 5.78); Au (-3.13, -0.40, 8.09); Au (-1.32, 2.60, 3.81); Au (-2.29, 2.11, 8.20); Au (-2.65, 3.60, 5.90); Au (-1.32, 4.58, 8.14); Au (0.26, 1.43, 2.00); Au (-0.12, -1.24, 5.56); Au (0.74, -1.90, 8.06); Au (-0.67, 0.17, 9.17); Au (0.92, 1.12, 4.62); Au (-0.00, 3.22, 6.15); Au (0.43, 2.61, 8.78); Au (2.33, -0.55, 6.31); Au (1.97, 0.39, 8.94); Au (2.33, 2.18, 6.75); Au (4.31, 0.68, 7.68)


Wagon cut from germanium, Ge18H32, heated, 1.5 ps at each temperature

| temperature (K) | bonds left from before heating | pieces | outcome |
| --- | --- | --- | --- |
| 300 | 100% | 1 | holds its shape |
| 700 | 100% | 1 | holds its shape |
| 1100 | 100% | 1 | bends but holds |
| 1600 | 100% | 1 | holds its shape |
| 2200 | 100% | 1 | bends but holds |


Windmill cut from calcium oxide, Ca20O20

Root-mean-square spreads of the atoms along three axes (Å): as cut 4.4 × 3.1 × 1.2, relaxed 4.5 × 1.8 × 1.3

Energy released: 23.1 eV, ±2%

As cut (Å):
O (-7.05, 2.35, -2.36); O (-4.71, 0.03, -2.36); Ca (-4.70, 2.36, -2.37); Ca (-2.34, -0.03, -2.35); O (-2.38, -0.03, 0.01); O (-2.38, 2.35, -2.39); Ca (-2.33, 2.34, 0.03); O (-2.33, 2.32, 7.09); Ca (0.00, -0.02, -9.44); O (0.01, -0.01, -7.04); Ca (0.04, -0.03, -4.71); O (0.04, 0.00, -2.33); Ca (0.01, -0.02, 0.01); O (-0.02, 0.04, 2.35); Ca (0.02, -0.03, 4.72); O (0.03, 2.39, -9.41); Ca (0.03, 2.34, -7.04); O (-0.02, 2.39, -4.68); Ca (0.03, 2.33, -2.34); O (-0.03, 2.32, 0.02); Ca (0.01, 2.37, 2.40); O (-0.02, 2.37, 4.70); Ca (-0.04, 2.36, 7.04); O (2.34, -0.01, -9.39); Ca (2.36, -0.05, -7.03); O (2.30, -0.00, -4.73); Ca (2.37, -0.02, -2.37); O (2.31, -0.02, 0.01); Ca (2.35, 2.32, -9.42); O (2.36, 2.33, -7.06); Ca (2.35, 2.35, -4.67); O (2.37, 2.34, -2.40); Ca (2.33, 2.33, -0.01); Ca (4.68, 0.01, 0.00); O (4.69, 0.03, 2.35); O (4.70, 2.38, 0.02); Ca (4.68, 2.36, 2.34); Ca (7.05, -0.05, 2.36); Ca (7.04, 2.38, -0.00); O (7.07, 2.34, 2.31)

Relaxed (Å):
O -2.98 3.77 -5.20
O -2.66 0.42 -3.23
Ca -2.62 2.57 -3.30
Ca -1.85 0.20 -1.28
O -0.89 0.18 0.90
O -1.66 2.48 -1.17
Ca -0.79 2.43 0.83
O 1.42 0.01 4.82
Ca -1.90 0.46 -8.76
O -1.28 0.35 -6.67
Ca -0.82 0.13 -4.47
O 0.28 0.03 -2.20
Ca 1.16 -0.14 -0.18
O 2.05 -0.31 1.92
Ca 2.68 -1.33 3.71
O -1.78 2.58 -8.75
Ca -1.39 2.69 -6.56
O -0.52 2.48 -4.29
Ca 0.36 2.41 -2.22
O 1.34 2.28 -0.03
Ca 2.21 2.05 1.97
O 0.23 2.24 3.04
Ca -0.06 0.05 2.91
O 0.16 0.42 -9.40
Ca 0.86 0.23 -7.31
O 1.53 0.15 -5.16
Ca 2.35 -0.02 -3.15
O 3.35 -0.03 -0.93
Ca 0.26 2.57 -9.33
O 0.94 2.54 -7.24
Ca 1.59 2.41 -5.15
O 2.51 2.25 -3.04
Ca 3.40 2.20 -1.05
Ca 4.28 -0.10 1.10
O 4.64 -0.57 3.35
O 4.35 2.22 1.10
Ca 1.37 2.15 4.89
Ca 4.74 1.00 4.69
Ca 4.95 3.46 2.67
O 3.42 2.62 4.01